## Computed proton affinities (isolated molecules, 298.15 K, ±0.02 eV)

### CP(C)n1nnc(F)n1

| ion formed | atom | proton affinity (eV) |
| --- | --- | --- |
| CP(C)n1n[nH+]c(F)n1 | N | 8.802 |
| C[PH+](C)n1nnc(F)n1 | P | 8.740 |
| CP(C)n1nc(F)n[nH+]1 | N | 8.458 |
| CP(C)n1nnc(F)[nH+]1 | N | 8.344 |

### NN1CC(C=O)CC1=O

| ion formed | atom | proton affinity (eV) |
| --- | --- | --- |
| NN1CC(C=O)CC1=[OH+] | O | 9.295 |
| [NH3+]N1CC(C=O)CC1=O | N | 9.057 |

### CCCC(=O)Cl

| ion formed | atom | proton affinity (eV) |
| --- | --- | --- |
| CCCC(=[OH+])Cl | O | 7.769 |